# Computed reaction thermochemistry (gas phase, 298.15 K, from a machine-learned potential, ±2 kJ/mol)

reaction: reaction enthalpy (kJ/mol)
C=Cc1ccc(SC)s1 -> C#Cc1ccc(SC)s1 + hydrogen, [H][H]: 178
C#Cc1cc(Cl)c(SC)s1 + hydrogen chloride, Cl -> C#Cc1ccc(SC)s1 + chlorine, ClCl: 116
C#Cc1sc(SC)cc1Cl + hydrogen chloride, Cl -> C#Cc1ccc(SC)s1 + chlorine, ClCl: 114
C#Cc1ccc(SCCl)s1 + hydrogen chloride, Cl -> C#Cc1ccc(SC)s1 + chlorine, ClCl: 113
C#Cc1cc([N+](=O)[O-])c(SC)s1 + water, O -> C#Cc1ccc(SC)s1 + nitric acid, O[N+](=O)[O-]: 109
C#Cc1ccc(S(C)=O)s1 + water, O -> C#Cc1ccc(SC)s1 + hydrogen peroxide, OO: 204
acetylene, C#C + CSc1ccc(C)s1 -> C#Cc1ccc(SC)s1 + methane, C: -31
C#Cc1sc(SC)cc1[N+](=O)[O-] + water, O -> C#Cc1ccc(SC)s1 + nitric acid, O[N+](=O)[O-]: 107
CC(O)(Cl)CN=[N+]=[N-] + hydrogen chloride, Cl -> CC(O)CN=[N+]=[N-] + chlorine, ClCl: 146
CC(O)Cn1ccnn1 -> CC(O)CN=[N+]=[N-] + acetylene, C#C: 280
C=CCN=[N+]=[N-] + water, O -> CC(O)CN=[N+]=[N-]: -59
CCN=[N+]=[N-] + ethanol, CCO -> CC(O)CN=[N+]=[N-] + methane, C: -32
CC(=O)CN=[N+]=[N-] + hydrogen, [H][H] -> CC(O)CN=[N+]=[N-]: -71
CC=CN=[N+]=[N-] + water, O -> CC(O)CN=[N+]=[N-]: -36
CC(O)CN + nitrogen, N#N -> CC(O)CN=[N+]=[N-] + hydrogen, [H][H]: 324
CC(O)C(Cl)N=[N+]=[N-] + hydrogen chloride, Cl -> CC(O)CN=[N+]=[N-] + chlorine, ClCl: 128